Distorted molecules: computed positions (Å) and forces (kJ/mol/Å, ±0.9); atoms in the order of the SMILES, hydrogens last

# NC[C@@H](CC=O)B(O)O

Energy above the relaxed shape: 482.1 kJ/mol

{"atoms": ["N", "C", "C", "C", "C", "O", "B", "O", "O", "H", "H", "H", "H", "H", "H", "H", "H", "H", "H"],
 "positions": [[-1.703, -1.716, -0.785], [-0.474, -1.484, -0.052], [-0.107, -0.019, 0.192], [0.984, 0.32, 1.371], [0.792, 1.853, 1.697], [-0.1, 2.52, 1.584], [0.399, 0.684, -1.306], [1.301, 1.609, -1.281], [-0.285, 0.151, -2.278], [-2.529, -1.433, -0.646], [-1.778, -2.63, -0.943], [0.579, -2.06, -0.161], [-0.95, -1.712, 1.199], [-1.179, 0.44, 0.453], [0.566, -0.234, 2.401], [1.878, 0.166, 1.029], [1.802, 2.107, 2.32], [1.518, 1.981, -2.078], [-0.854, -0.51, -2.1]],
 "forces": [[897.8, -40.1, -336.5], [-29.0, 8.9, 661.3], [-26.9, 211.9, -69.6], [-961.9, 58.7, 166.0], [854.8, -603.3, 261.7], [-600.1, 450.3, -110.2], [-282.2, -298.2, 467.3], [129.7, 78.8, 210.7], [270.9, 351.9, -420.9], [-680.3, 375.2, 250.7], [-19.3, -422.5, -101.8], [-309.5, 40.3, -61.7], [209.9, -19.9, -266.2], [236.4, -32.6, -29.2], [169.4, 115.9, -244.1], [511.8, -118.9, -116.2], [-154.0, 47.7, -97.7], [84.8, 139.1, -284.5], [-302.5, -343.2, 121.2]]}

# N#C[C@@](N)(CS)C(=O)O

Energy above the relaxed shape: 508.0 kJ/mol

{"atoms": ["N", "C", "C", "N", "C", "S", "C", "O", "O", "H", "H", "H", "H", "H", "H"],
 "positions": [[-0.041, 1.927, 2.194], [0.157, 1.17, 1.376], [-0.148, 0.327, 0.334], [-1.114, -0.47, 0.638], [0.04, 1.037, -0.873], [-0.183, -0.133, -2.454], [1.09, -0.945, 0.07], [2.244, -0.604, -0.274], [0.715, -2.003, 1.029], [-2.143, 0.19, 0.991], [-1.647, -0.919, -0.275], [-0.787, 1.829, -0.96], [0.863, 1.47, -0.908], [0.895, -0.687, -2.409], [-0.2, -1.575, 1.213]],
 "forces": [[6.0, 221.0, 239.6], [61.8, -15.0, 70.2], [646.0, -202.7, -270.7], [-1282.2, -202.1, -16.7], [-886.3, -159.4, -434.7], [-413.1, 335.7, 118.0], [340.6, 110.9, 435.4], [-409.2, -203.5, 39.5], [62.1, 278.0, -310.5], [367.8, -221.5, -75.7], [223.4, 111.1, 236.6], [101.1, -96.9, -30.5], [718.0, 349.7, -56.0], [404.3, -184.3, 33.5], [59.7, -120.7, 22.3]]}

# O=NO[C@@H]1CCCO1

Energy above the relaxed shape: 218.1 kJ/mol

{"atoms": ["O", "N", "O", "C", "C", "C", "C", "O", "H", "H", "H", "H", "H", "H", "H"],
 "positions": [[0.718, 2.585, 2.582], [0.165, 2.34, 1.75], [0.266, 0.956, 1.404], [-0.599, 0.613, 0.262], [-0.793, -0.835, 0.338], [0.537, -1.321, -0.467], [0.678, -0.198, -1.47], [-0.003, 1.017, -0.881], [-1.575, 1.155, 0.471], [-1.765, -1.063, -0.39], [-0.851, -1.368, 1.305], [0.41, -2.319, -1.009], [1.274, -1.307, 0.318], [0.096, -0.597, -2.396], [1.716, 0.177, -1.57]],
 "forces": [[1053.2, 455.5, 1557.4], [-1086.6, -280.3, -1530.7], [0.5, -215.0, -62.6], [-113.2, 241.7, 311.7], [-91.3, -299.4, -350.0], [-191.5, -31.9, 45.2], [-61.7, 40.8, -30.8], [23.4, -171.9, -152.1], [114.8, -25.0, -58.8], [222.3, 27.3, 198.4], [-27.5, 81.2, -50.7], [31.2, 126.4, 107.6], [63.8, -32.4, -17.9], [129.9, 146.5, 107.1], [-67.5, -63.6, -74.0]]}

# O=C[C@@H](/C=C\c1ccncc1)c1ccc(Cl)cc1

Energy above the relaxed shape: 689.8 kJ/mol

{"atoms": ["O", "C", "C", "C", "C", "C", "C", "C", "N", "C", "C", "C", "C", "C", "C", "Cl", "C", "C", "H", "H", "H", "H", "H", "H", "H", "H", "H", "H", "H", "H"],
 "positions": [[-1.877, 1.431, -2.926], [-1.129, 1.834, -2.08], [-0.677, 0.772, -0.914], [-1.376, -0.52, -1.275], [-1.898, -1.374, -0.295], [-1.664, -1.052, 1.32], [-0.537, -0.737, 1.715], [-0.463, -0.73, 3.152], [-1.472, -0.7, 3.877], [-2.654, -1.108, 3.353], [-2.807, -1.437, 2.069], [0.846, 0.597, -1.194], [1.582, 1.333, -0.233], [3.087, 1.276, -0.353], [3.559, 0.594, -1.32], [5.435, 0.514, -1.495], [2.908, -0.07, -2.336], [1.607, -0.05, -2.145], [-0.83, 2.653, -1.888], [-0.832, 1.231, 0.057], [-1.459, -0.944, -2.215], [-2.289, -2.312, -0.447], [0.488, -0.512, 1.23], [0.483, -0.116, 3.565], [-3.432, -1.234, 3.969], [-3.745, -1.753, 1.84], [1.196, 1.744, 0.582], [3.564, 1.912, 0.363], [3.258, -0.566, -3.151], [0.706, -0.585, -3.03]],
 "forces": [[12.0, 95.1, -83.0], [-392.0, -1260.6, 43.5], [49.6, -58.7, -445.4], [-146.2, -185.0, 505.2], [301.8, 483.8, 164.2], [-872.8, -427.8, -931.1], [897.7, 149.9, 429.8], [494.6, 428.5, -166.3], [-282.5, -68.9, 319.1], [211.0, -12.5, -31.7], [313.0, 188.7, 112.4], [43.4, 278.1, 412.8], [446.3, -315.9, -452.6], [-577.0, 311.7, 403.2], [615.7, -207.8, -367.7], [-162.3, 16.7, 25.2], [-13.4, 76.0, 183.1], [-781.4, -218.7, -411.4], [380.2, 1110.4, 146.9], [-11.8, -41.3, 4.6], [12.9, 16.9, -201.7], [-96.6, -180.9, -71.3], [-226.2, -55.7, 12.3], [-155.4, -204.4, -45.8], [-251.6, -13.6, 254.5], [-204.8, -88.5, -177.7], [-168.6, 191.6, 305.2], [84.9, -26.0, 5.3], [160.0, -104.6, -170.0], [319.3, 123.1, 228.5]]}

# COC/C=C/C=N\c1ccccc1

Energy above the relaxed shape: 34.2 kJ/mol

{"atoms": ["C", "O", "C", "C", "C", "C", "N", "C", "C", "C", "C", "C", "C", "H", "H", "H", "H", "H", "H", "H", "H", "H", "H", "H", "H", "H"],
 "positions": [[-1.852, 2.902, -2.061], [-1.549, 1.885, -1.126], [-2.572, 1.734, -0.19], [-2.238, 0.7, 0.829], [-1.127, 0.03, 0.848], [-0.876, -1.003, 1.847], [0.121, -1.787, 1.98], [1.2, -1.695, 1.091], [2.257, -0.797, 1.372], [3.347, -0.709, 0.496], [3.352, -1.523, -0.646], [2.308, -2.414, -0.882], [1.251, -2.486, -0.07], [-1.987, 3.817, -1.58], [-2.727, 2.64, -2.613], [-1.024, 2.943, -2.776], [-3.463, 1.449, -0.737], [-2.818, 2.693, 0.369], [-2.995, 0.532, 1.561], [-0.333, 0.166, 0.098], [-1.698, -1.165, 2.57], [2.234, -0.182, 2.263], [4.162, -0.062, 0.738], [4.227, -1.468, -1.28], [2.371, -2.974, -1.785], [0.448, -3.148, -0.238]],
 "forces": [[104.3, -161.1, -65.2], [43.8, 22.7, 18.1], [-19.4, 74.3, 52.6], [-131.3, 126.1, -73.1], [276.3, -140.7, -39.5], [-88.9, -29.9, 68.6], [-10.6, -10.1, -1.3], [83.9, 90.7, -19.4], [-15.4, -40.9, -34.1], [-105.4, -97.4, -16.8], [69.5, 61.5, 79.3], [205.9, 75.6, -151.9], [-123.9, 47.5, 221.0], [-17.2, 160.1, 72.2], [-84.1, -11.7, -40.4], [-11.4, 10.0, 32.0], [-60.3, -12.3, 5.4], [32.7, -68.2, -66.8], [-44.4, -14.8, 50.1], [-53.2, 15.4, 28.5], [37.6, 16.6, -24.3], [-14.0, -10.6, -0.1], [33.2, 30.2, -6.7], [-19.9, -15.7, -21.5], [-15.5, -54.0, -39.9], [-72.0, -63.3, -26.9]]}

# Nc1ccc(CC(=O)O/N=C/C2CC2)cc1

Energy above the relaxed shape: 604.4 kJ/mol

{"atoms": ["N", "C", "C", "C", "C", "C", "C", "O", "O", "N", "C", "C", "C", "C", "C", "C", "H", "H", "H", "H", "H", "H", "H", "H", "H", "H", "H", "H", "H", "H"],
 "positions": [[2.544, -4.58, -1.546], [2.401, -2.956, -1.427], [3.043, -2.445, -0.321], [2.986, -1.04, -0.222], [2.036, -0.328, -1.157], [1.765, 1.036, -0.905], [0.926, 1.585, 0.353], [1.152, 1.737, 1.493], [-0.377, 1.34, -0.087], [-1.381, 1.546, 1.044], [-2.433, 1.289, 0.515], [-3.736, 1.533, 1.313], [-3.554, 1.839, 2.803], [-3.95, 2.909, 1.774], [1.37, -0.88, -2.107], [1.437, -2.338, -2.393], [2.634, -4.726, -0.55], [1.773, -4.795, -2.053], [3.495, -2.83, 0.58], [3.33, -0.304, 0.611], [1.49, 1.704, -1.833], [2.895, 1.807, -0.557], [-2.71, 1.012, -0.513], [-4.59, 0.884, 0.981], [-4.288, 1.408, 3.509], [-2.513, 1.893, 3.205], [-3.234, 3.705, 1.52], [-4.998, 3.2, 1.84], [0.722, -0.329, -2.613], [1.003, -2.68, -3.114]],
 "forces": [[326.4, 570.4, 153.8], [-260.5, -496.5, -333.3], [9.1, 421.4, 67.1], [-245.9, 192.6, -79.2], [432.5, -41.8, 517.5], [310.8, 873.5, 118.8], [-207.3, -390.1, -242.2], [154.7, 105.8, 95.5], [-1.9, 106.7, 111.2], [493.7, 39.1, -23.3], [-701.4, -44.2, -106.3], [140.9, -187.2, -24.0], [36.3, 11.5, -7.2], [-80.1, 67.7, 111.4], [-27.3, -720.0, -226.8], [814.6, 646.0, 1152.3], [-81.6, -126.7, -28.7], [-284.2, -158.1, -77.9], [22.7, -136.4, -61.1], [-16.9, -193.8, -128.3], [2.7, -160.6, 165.3], [-255.1, -246.5, -107.3], [107.6, -3.4, 15.4], [88.4, 87.4, 41.1], [36.0, 61.0, -65.6], [-104.2, -18.6, -62.9], [-37.1, -60.4, 14.4], [34.7, 23.2, -13.8], [-263.6, 216.7, -225.1], [-444.4, -439.0, -751.1]]}